Conformers, computed (isolated molecules, atoms numbered as in the SMILES, hydrogens last, from a machine-learned potential, ±0.1 kcal/mol)

CO[C@H]1COC(=O)[C@@H]1c1ccc(F)cc1

| conformer | shape | relative energy (kcal/mol) |
| --- | --- | --- |
| 1 | C1-O2-C3-C4 166°; C6-C8-C9-C10 126° | 0.00 |
| 2 | C1-O2-C3-C4 76°; C6-C8-C9-C10 -27° | 0.31 |
| 3 | C1-O2-C3-C4 78°; C6-C8-C9-C10 162° | 0.58 |
| 4 | C1-O2-C3-C4 72°; C6-C8-C9-C10 -133° | 0.99 |
| 5 | C1-O2-C3-C4 -56°; C6-C8-C9-C10 -17° | 1.73 |

CC(F)(F)c1cc(/C=C(\O)C#N)cc(C(=O)O)c1CCO

| conformer | shape | relative energy (kcal/mol) |
| --- | --- | --- |
| 1 | C1-C2-C5-C6 4°; C6-C7-C8-C9 -3°; C8-C9-O10-H27 -178°; C13-C14-C15-O16 -152°; C14-C15-O17-H29 -178°; hydrogen bond O21-H···O16 1.93 Å | 0.00 |
| 2 | C1-C2-C5-C6 -100°; C6-C7-C8-C9 178°; C8-C9-O10-H27 -180°; C13-C14-C15-O16 -157°; C14-C15-O17-H29 -178°; hydrogen bond O21-H···O16 2.29 Å | 0.06 |
| 3 | C1-C2-C5-C6 -4°; C6-C7-C8-C9 177°; C8-C9-O10-H27 -177°; C13-C14-C15-O16 149°; C14-C15-O17-H29 178°; hydrogen bond O21-H···O16 1.92 Å | 0.47 |
| 4 | C1-C2-C5-C6 -97°; C6-C7-C8-C9 -177°; C8-C9-O10-H27 180°; C13-C14-C15-O16 49°; C14-C15-O17-H29 1°; hydrogen bond O17-H···O21 1.69 Å | 0.96 |
| 5 | C1-C2-C5-C6 -96°; C6-C7-C8-C9 -39°; C8-C9-O10-H27 -7°; C13-C14-C15-O16 49°; C14-C15-O17-H29 1°; hydrogen bond O17-H···O21 1.69 Å | 1.88 |